# Electron affinities of radicals, calculated (isolated molecules, 298.15 K, ±0.4 kcal/mol)

| radical | anion | electron affinity (kcal/mol) |
| --- | --- | --- |
| [CH2]C(=O)ON=CS | [CH2-]C(=O)ON=CS | 50.2 |
| CC(=O)ON=C[S] | CC(=O)ON=C[S-] | 73.9 |